Computed positions (Å), displacements from the relaxed shape (Å), forces (meV/Å, ±9) and work on the way back, half of force times distance (meV), distorted molecules. Atoms in the order of the SMILES, hydrogens last

**COc1ccc([C@@H]2COC(=O)[C@@H]2OC)cc1**

Positions:
C1 -0.519 4.553 2.202
O2 -0.212 3.877 0.918
C3 0.117 2.777 0.811
C4 0.495 2.154 -0.413
C5 0.578 0.803 -0.560
C6 0.431 -0.023 0.557
C7 0.710 -1.588 0.244
C8 1.852 -1.963 -0.409
O9 1.715 -3.360 -0.753
C10 0.275 -3.591 -1.044
O11 -0.081 -4.617 -1.322
C12 -0.432 -2.173 -0.795
O13 -0.677 -1.411 -1.837
C14 -1.678 -2.096 -2.478
C15 0.141 0.506 1.613
C16 -0.110 1.847 2.064
H17 0.314 4.424 2.926
H18 -0.510 5.591 2.073
H19 -1.501 4.124 2.441
H20 0.538 2.881 -1.236
H21 0.896 0.469 -1.631
H22 0.453 -2.026 1.192
H23 2.779 -2.141 0.400
H24 2.165 -1.348 -1.203
H25 -1.345 -2.437 -0.220
H26 -1.705 -1.343 -3.415
H27 -1.410 -3.201 -2.909
H28 -2.556 -2.213 -2.122
H29 -0.007 -0.255 2.463
H30 -0.260 2.109 2.876

Displacements:
C1 -0.059 0.012 0.018
O2 -0.132 -0.148 -0.005
C3 0.051 0.099 -0.019
C4 0.086 -0.035 0.018
C5 -0.002 -0.029 0.072
C6 0.018 0.055 0.137
C7 0.123 -0.031 0.006
C8 -0.047 0.035 0.003
O9 0.052 -0.014 0.105
C10 -0.059 -0.020 -0.062
O11 0.035 -0.001 0.031
C12 -0.007 0.114 -0.157
O13 -0.033 0.151 -0.011
C14 0.000 0.018 0.148
C15 0.064 0.079 -0.057
C16 -0.007 0.054 0.174
H17 0.022 0.102 -0.017
H18 0.032 -0.024 0.017
H19 -0.077 -0.013 -0.059
H20 0.004 -0.011 0.006
H21 0.071 -0.002 -0.011
H22 -0.081 0.011 -0.027
H23 0.046 -0.120 0.118
H24 0.013 0.037 0.071
H25 0.024 0.072 -0.087
H26 0.084 0.114 0.067
H27 0.022 -0.080 0.052
H28 0.060 -0.068 -0.057
H29 0.046 -0.001 -0.039
H30 0.103 -0.031 0.000

Forces:
C1 659 -2456 -569
O2 -2727 15090 530
C3 1606 -14966 4218
C4 -813 2184 65
C5 1541 374 -2808
C6 3573 -6074 -11930
C7 -7683 3866 1468
C8 7243 -3735 2471
O9 -2615 122 -1240
C10 4527 7428 1755
O11 -2614 -6194 -1655
C12 2404 -2334 5711
O13 -21 210 -266
C14 5199 661 -9656
C15 -3583 2725 14171
C16 4495 -4279 -19528
H17 -736 -833 -305
H18 -533 1373 -991
H19 497 395 666
H20 224 -643 91
H21 -779 229 2262
H22 521 -877 297
H23 -1894 1347 -2083
H24 336 559 -1127
H25 247 332 -176
H26 -921 -2272 1343
H27 -17 2617 1057
H28 -5798 -59 3574
H29 275 994 -794
H30 -2614 4213 13449

Work:
C1 39
O2 938
C3 740
C4 73
C5 108
C6 952
C7 528
C8 232
O9 134
C10 262
O11 68
C12 590
O13 -18
C14 709
C15 411
C16 1830
H17 48
H18 33
H19 41
H20 -4
H21 40
H22 30
H23 247
H24 27
H25 -23
H26 123
H27 77
H28 274
H29 -21
H30 200

Sum of the work: 8690 meV. Energy above the relaxed shape: 8299 meV

**C1CC(CSCC2CCC2)C1**

Positions:
C1 -4.290 -0.083 0.114
C2 -3.320 0.585 -0.813
C3 -2.133 0.105 0.099
C4 -0.977 1.089 0.359
S5 0.174 0.429 1.604
C6 1.045 -0.796 0.643
C7 2.102 -0.151 -0.278
C8 3.350 0.493 0.379
C9 4.247 -0.085 -0.792
C10 3.103 -1.135 -1.036
C11 -3.178 -0.081 1.212
H12 -4.464 -1.076 -0.223
H13 -5.249 0.452 0.349
H14 -3.377 1.692 -0.820
H15 -3.264 0.292 -1.848
H16 -1.791 -0.832 -0.272
H17 -1.359 2.014 0.695
H18 -0.417 1.243 -0.615
H19 1.568 -1.423 1.346
H20 0.369 -1.396 0.051
H21 1.654 0.479 -1.024
H22 3.587 0.020 1.340
H23 3.377 1.599 0.448
H24 4.333 0.561 -1.618
H25 5.188 -0.470 -0.528
H26 3.285 -2.016 -0.438
H27 2.849 -1.396 -2.052
H28 -3.100 -0.954 1.856
H29 -3.271 0.811 1.850

Displacements:
C1 -0.004 -0.006 0.003
C2 -0.038 -0.030 0.024
C3 0.009 -0.011 0.015
C4 0.005 0.041 0.015
S5 0.006 -0.012 0.001
C6 -0.040 -0.014 0.010
C7 -0.018 0.023 0.006
C8 -0.002 -0.015 0.029
C9 0.032 0.019 -0.015
C10 0.016 -0.006 -0.011
C11 0.012 -0.003 0.011
H12 0.048 0.012 0.001
H13 -0.032 0.011 0.021
H14 -0.004 -0.009 -0.037
H15 0.000 -0.020 0.033
H16 -0.006 0.022 -0.008
H17 -0.007 0.014 -0.033
H18 0.012 -0.020 -0.042
H19 -0.008 0.001 -0.021
H20 -0.009 0.008 -0.030
H21 0.004 -0.023 -0.023
H22 0.007 -0.037 0.023
H23 0.042 0.011 -0.012
H24 0.015 -0.023 -0.004
H25 -0.009 0.018 -0.017
H26 0.038 0.023 0.007
H27 -0.002 0.003 0.000
H28 -0.002 -0.003 0.015
H29 -0.021 -0.003 0.024

Forces:
C1 -739 813 1242
C2 1404 1418 -487
C3 -551 1680 122
C4 578 -2042 -1755
S5 -431 494 354
C6 958 849 -1058
C7 930 -1542 278
C8 439 780 -968
C9 -2378 -861 1187
C10 -168 1168 645
C11 -566 3 266
H12 -457 -831 -141
H13 855 -654 -268
H14 -81 -490 251
H15 -172 -296 -378
H16 453 -818 -153
H17 -276 1015 473
H18 -517 58 1095
H19 29 -331 324
H20 -284 -257 -6
H21 -256 519 -171
H22 -69 202 -248
H23 -155 -700 316
H24 68 983 -836
H25 1209 -473 329
H26 -44 -344 84
H27 11 -157 -252
H28 31 6 -14
H29 178 -190 -230

Work:
C1 -1
C2 54
C3 11
C4 54
S5 4
C6 30
C7 25
C8 20
C9 55
C10 8
C11 2
H12 16
H13 20
H14 2
H15 3
H16 10
H17 0
H18 27
H19 4
H20 0
H21 5
H22 7
H23 9
H24 9
H25 12
H26 4
H27 0
H28 0
H29 4

Sum of the work: 395 meV. Energy above the relaxed shape: 395 meV

**C=C[C@@H](C#N)C[C@@H](C=C)c1ccco1**

Positions:
C1 1.496 3.312 0.562
C2 1.428 2.440 -0.484
C3 0.514 1.371 -0.617
C4 -0.179 1.504 -1.935
N5 -0.451 1.443 -3.098
C6 1.030 0.003 -0.449
C7 0.090 -1.006 -0.515
C8 0.673 -2.519 -0.430
C9 1.888 -2.647 0.127
C10 -1.170 -0.986 0.179
C11 -2.398 -0.782 -0.106
C12 -3.192 -0.567 1.047
C13 -2.234 -0.719 2.051
O14 -0.838 -0.957 1.616
H15 0.725 3.413 1.278
H16 2.293 4.048 0.794
H17 2.358 2.438 -1.101
H18 -0.390 1.638 0.097
H19 2.061 -0.131 -1.161
H20 1.567 0.082 0.677
H21 -0.288 -1.100 -1.565
H22 -0.092 -3.296 -0.535
H23 2.576 -2.000 0.121
H24 2.201 -3.816 0.087
H25 -2.702 -0.462 -0.986
H26 -4.227 -0.194 1.318
H27 -2.254 -0.462 3.122

Displacements:
C1 0.006 -0.021 -0.036
C2 -0.103 -0.033 -0.068
C3 0.025 -0.038 0.016
C4 -0.104 -0.004 0.051
N5 0.054 -0.108 -0.038
C6 -0.043 -0.002 -0.038
C7 0.038 0.106 0.117
C8 0.057 -0.028 -0.027
C9 0.031 0.133 0.145
C10 -0.005 -0.092 -0.026
C11 0.070 -0.120 -0.015
C12 -0.049 -0.083 -0.115
C13 -0.041 -0.103 -0.068
O14 0.140 -0.092 0.060
H15 0.053 0.087 -0.028
H16 0.022 -0.015 0.050
H17 0.006 -0.055 0.022
H18 -0.057 0.071 0.029
H19 0.138 0.008 -0.080
H20 0.122 0.113 0.064
H21 0.007 -0.036 0.104
H22 -0.005 0.003 0.039
H23 -0.021 0.016 -0.051
H24 0.036 -0.010 -0.029
H25 0.189 0.152 0.093
H26 -0.041 0.091 -0.007
H27 -0.042 0.108 -0.070

Forces:
C1 429 -22 -912
C2 4510 3069 1664
C3 -5503 1046 -160
C4 101 -758 -3971
N5 422 379 3624
C6 7612 2709 2911
C7 -2445 -7081 -4653
C8 -273 3154 1894
C9 -4833 -9516 -2096
C10 5808 223 4251
C11 -2889 372 1239
C12 1453 -13 3812
C13 1157 809 1175
O14 -6142 294 -1926
H15 -1017 -356 582
H16 -290 -786 -926
H17 -1013 -147 80
H18 1721 -1009 -711
H19 -3076 103 1608
H20 -1363 -499 -2641
H21 377 591 65
H22 589 195 -88
H23 4929 5036 543
H24 -228 2891 672
H25 -1269 656 -4344
H26 1481 -819 -1002
H27 -248 -519 -691

Work:
C1 -18
C2 339
C3 90
C4 105
N5 78
C6 222
C7 694
C8 78
C9 860
C10 80
C11 133
C12 254
C13 105
O14 501
H15 51
H16 20
H17 -2
H18 95
H19 276
H20 196
H21 6
H22 3
H23 25
H24 28
H25 272
H26 64
H27 -1

Sum of the work: 4554 meV. Energy above the relaxed shape: 4730 meV

**O=C(COC(F)(F)F)/N=C/c1ccncc1**

Positions:
O1 2.145 -1.303 1.877
C2 1.366 -1.665 0.994
C3 1.021 -2.898 0.607
O4 -0.252 -2.979 0.286
C5 -1.274 -2.926 0.984
F6 -1.380 -1.868 1.666
F7 -1.347 -3.878 1.580
F8 -2.474 -2.735 0.194
N9 1.212 -0.561 0.134
C10 0.537 0.491 0.538
C11 0.153 1.636 -0.428
C12 -0.428 2.726 0.137
C13 -0.788 3.762 -0.727
N14 -0.576 3.826 -2.060
C15 0.022 2.708 -2.413
C16 0.262 1.580 -1.784
H17 1.739 -3.514 0.037
H18 0.944 -3.474 1.702
H19 0.345 0.706 1.471
H20 -0.605 2.914 1.251
H21 -1.248 4.767 -0.454
H22 0.177 2.494 -3.703
H23 0.828 0.767 -2.191

Displacements:
O1 -0.080 -0.010 -0.074
C2 -0.100 -0.148 -0.046
C3 0.031 0.030 -0.145
O4 0.022 -0.006 0.197
C5 0.060 -0.007 0.078
F6 -0.091 -0.009 -0.063
F7 0.087 0.120 -0.106
F8 -0.051 0.096 0.023
N9 0.141 0.002 0.038
C10 0.039 -0.002 0.018
C11 0.032 0.049 -0.048
C12 0.022 -0.016 -0.004
C13 -0.002 -0.011 0.004
N14 0.016 0.112 -0.011
C15 0.068 0.114 0.125
C16 -0.064 0.068 -0.028
H17 0.044 -0.120 -0.031
H18 -0.028 0.016 0.019
H19 0.083 0.084 -0.108
H20 0.026 0.070 0.049
H21 -0.020 0.081 -0.100
H22 0.078 -0.075 -0.093
H23 0.066 0.141 0.003

Forces:
O1 -321 -2436 1257
C2 5667 9921 1716
C3 -87 -7920 5117
O4 951 792 -9504
C5 -4037 9725 -7398
F6 620 3903 3648
F7 -2919 -13472 9698
F8 1635 -1340 -205
N9 -3923 1258 -1439
C10 2348 -1120 -7023
C11 576 -2834 3158
C12 -1072 2387 1739
C13 -1113 3384 -184
N14 434 -1045 1757
C15 -457 303 -9136
C16 2060 -2132 1882
H17 -694 706 -246
H18 1507 888 -2071
H19 -1467 414 5182
H20 370 -678 -1754
H21 464 -1729 702
H22 -272 1322 3646
H23 -269 -296 -542

Work:
O1 21
C2 1057
C3 491
O4 928
C5 444
F6 161
F7 1449
F8 108
N9 303
C10 16
C11 136
C12 34
C13 18
N14 65
C15 569
C16 165
H17 54
H18 34
H19 323
H20 62
H21 110
H22 230
H23 31

Sum of the work: 6808 meV. Energy above the relaxed shape: 6605 meV